Computed bond dissociation enthalpies (gas phase, 298.15 K, machine-learned potential, ±0.5 kcal/mol)

OB(O)c1csc(S)n1:

bond: radicals formed; bond dissociation enthalpy (kcal/mol)
S-H: OB(O)c1csc([S])n1 + hydrogen atom, [H]; 79.6
C-S: OB(O)c1cs[c]n1 + sulfanyl radical, [SH]; 86.7
O-H: [O]B(O)c1csc(S)n1 + hydrogen atom, [H]; 117.9
C-H: OB(O)c1[c]sc(S)n1 + hydrogen atom, [H]; 119.0
C-B: O[B]O + Sc1n[c]cs1; 123.9
B-O: hydroxyl radical, [OH] + O[B]c1csc(S)n1; 151.4

OB(O)c1nccc(C(O)c2ccccc2)n1:

C-H: OB(O)c1nccc([C](O)c2ccccc2)n1 + hydrogen atom, [H]; 74.1
C-O: OB(O)c1nccc([CH]c2ccccc2)n1 + hydroxyl radical, [OH]; 77.9
C-C: O[CH]c1ccnc(B(O)O)n1 + phenyl radical, [c]1ccccc1; 83.0
C-C: OB(O)c1n[c]ccn1 + O[CH]c1ccccc1; 85.0
C-H: OB(O)c1n[c]cc(C(O)c2ccccc2)n1 + hydrogen atom, [H]; 107.7
O-H: [O]C(c1ccccc1)c1ccnc(B(O)O)n1 + hydrogen atom, [H]; 110.8
C-H: OB(O)c1nccc(C(O)c2[c]cccc2)n1 + hydrogen atom, [H]; 112.4
C-H: OB(O)c1nccc(C(O)c2c[c]ccc2)n1 + hydrogen atom, [H]; 112.7
C-H: OB(O)c1nccc(C(O)c2cc[c]cc2)n1 + hydrogen atom, [H]; 113.0
C-H: OB(O)c1nc[c]c(C(O)c2ccccc2)n1 + hydrogen atom, [H]; 114.6
C-B: O[B]O + OC(c1ccccc1)c1ccn[c]n1; 115.0
O-H: [O]B(O)c1nccc(C(O)c2ccccc2)n1 + hydrogen atom, [H]; 117.4
B-O: hydroxyl radical, [OH] + O[B]c1nccc(C(O)c2ccccc2)n1; 152.3

OB(O)c1ncnc(Br)c1Br:

C-Br: OB(O)c1ncn[c]c1Br + bromine atom, [Br]; 75.7
C-Br: OB(O)c1[c]c(Br)ncn1 + bromine atom, [Br]; 78.9
C-H: OB(O)c1n[c]nc(Br)c1Br + hydrogen atom, [H]; 110.1
C-B: O[B]O + Brc1[c]ncnc1Br; 113.0
O-H: [O]B(O)c1ncnc(Br)c1Br + hydrogen atom, [H]; 115.0
B-O: hydroxyl radical, [OH] + O[B]c1ncnc(Br)c1Br; 149.9